Bond lengths and angles, computed (gas phase, atoms numbered as in the SMILES, hydrogens last):

**C=C[C@H](C)C[C@H](F)C=C**

bond: length (Å)
- C1=C2: 1.332
- C2-C3: 1.499
- C3-C4: 1.527
- C3-C5: 1.531
- C5-C6: 1.516
- C6-F7: 1.393
- C6-C8: 1.494
- C8=C9: 1.330
- C1-H10: 1.081
- C1-H11: 1.082
- C2-H12: 1.088
- C3-H13: 1.092
- C4-H14: 1.090
- C4-H15: 1.092
- C4-H16: 1.089
- C5-H17: 1.094
- C5-H18: 1.092
- C6-H19: 1.093
- C8-H20: 1.084
- C9-H21: 1.080
- C9-H22: 1.080

angle: value (degrees)
- C1-C2-C3: 125.0
- C2-C3-C4: 110.4
- C2-C3-C5: 110.8
- C4-C3-C5: 109.9
- C3-C5-C6: 113.6
- C5-C6-F7: 108.2
- C5-C6-C8: 112.3
- F7-C6-C8: 109.8
- C6-C8-C9: 124.5

**C=C[C@H](C)C[C@H](O)C=C**

bond: length (Å)
- C1=C2: 1.334
- C2-C3: 1.501
- C3-C4: 1.529
- C3-C5: 1.532
- C5-C6: 1.532
- C6-O7: 1.415
- C6-C8: 1.504
- C8=C9: 1.331
- C1-H10: 1.081
- C1-H11: 1.082
- C2-H12: 1.087
- C3-H13: 1.093
- C4-H14: 1.091
- C4-H15: 1.090
- C4-H16: 1.089
- C5-H17: 1.094
- C5-H18: 1.093
- C6-H19: 1.093
- O7-H20: 0.962
- C8-H21: 1.086
- C9-H22: 1.081
- C9-H23: 1.080

angle: value (degrees)
- C1-C2-C3: 124.8
- C2-C3-C4: 109.5
- C2-C3-C5: 112.4
- C4-C3-C5: 109.7
- C3-C5-C6: 115.7
- C5-C6-O7: 112.6
- C5-C6-C8: 111.4
- O7-C6-C8: 112.9
- C6-C8-C9: 124.9

**C=C[C@H](C)C[C@@H]([SiH3])C=C**

bond: length (Å)
- C1=C2: 1.332
- C2-C3: 1.498
- C3-C4: 1.527
- C3-C5: 1.534
- C5-C6: 1.535
- C6-Si7: 1.881
- C6-C8: 1.497
- C8=C9: 1.334
- C1-H10: 1.082
- C1-H11: 1.081
- C2-H12: 1.088
- C3-H13: 1.093
- C4-H14: 1.092
- C4-H15: 1.090
- C4-H16: 1.089
- C5-H17: 1.095
- C5-H18: 1.095
- C6-H19: 1.095
- Si7-H20: 1.479
- Si7-H21: 1.479
- Si7-H22: 1.476
- C8-H23: 1.087
- C9-H24: 1.080
- C9-H25: 1.082

angle: value (degrees)
- C1-C2-C3: 125.0
- C2-C3-C4: 110.4
- C2-C3-C5: 110.6
- C4-C3-C5: 110.1
- C3-C5-C6: 113.7
- C5-C6-Si7: 110.7
- C5-C6-C8: 111.8
- Si7-C6-C8: 109.4
- C6-C8-C9: 125.3